**Conformers, computed (gas phase, atoms numbered as in the SMILES, hydrogens last, ±0.1 kcal/mol)**

**CC(=O)C[C@@H]1CC[C@H](N(C)C)C1**

conformer: shape, relative energy (kcal/mol)
- 1: C1-C2-C4-C5 -169°; C2-C4-C5-C6 -173°; C7-C8-N9-C10 64°, 0.00
- 2: C1-C2-C4-C5 165°; C2-C4-C5-C6 -68°; C7-C8-N9-C10 -176°, 0.08
- 3: C1-C2-C4-C5 125°; C2-C4-C5-C6 -65°; C7-C8-N9-C10 64°, 0.81
- 4: C1-C2-C4-C5 79°; C2-C4-C5-C6 177°; C7-C8-N9-C10 64°, 0.91
- 5: C1-C2-C4-C5 -62°; C2-C4-C5-C6 -59°; C7-C8-N9-C10 -176°, 0.91

**CC(=O)C[C@@H]1CC[C@H](NC(C)=O)C1**

- 1: C1-C2-C4-C5 -174°; C2-C4-C5-C6 62°; C7-C8-N9-C10 82°; C8-N9-C10-C11 -176°; hydrogen bond N9-H···O3 2.02 Å, 0.00
- 2: C1-C2-C4-C5 177°; C2-C4-C5-C6 66°; C7-C8-N9-C10 81°; C8-N9-C10-C11 -178°; hydrogen bond N9-H···O3 2.03 Å, 0.10
- 3: C1-C2-C4-C5 106°; C2-C4-C5-C6 64°; C7-C8-N9-C10 173°; C8-N9-C10-C11 179°, 2.07
- 4: C1-C2-C4-C5 173°; C2-C4-C5-C6 60°; C7-C8-N9-C10 164°; C8-N9-C10-C11 175°, 2.92

**CC(=O)C[C@@H]1CC[C@@H](Oc2ccccc2)C1**

- 1: C1-C2-C4-C5 168°; C2-C4-C5-C6 -68°; C7-C8-O9-C10 -74°; C8-O9-C10-C11 180°, 0.00
- 2: C1-C2-C4-C5 177°; C2-C4-C5-C6 58°; C7-C8-O9-C10 -172°; C8-O9-C10-C11 -178°, 0.37
- 3: C1-C2-C4-C5 172°; C2-C4-C5-C6 -66°; C7-C8-O9-C10 -174°; C8-O9-C10-C11 -173°, 0.44
- 4: C1-C2-C4-C5 67°; C2-C4-C5-C6 174°; C7-C8-O9-C10 -169°; C8-O9-C10-C11 -2°, 0.71
- 5: C1-C2-C4-C5 -176°; C2-C4-C5-C6 64°; C7-C8-O9-C10 -169°; C8-O9-C10-C11 -177°, 0.84